Geometry and vibrations of N#CCCC(=O)/N=C\Br, C5H5BrN2O (computed, isolated molecules, Å, at the energy minimum):

Frequencies (harmonic, cm-1): 29, 55, 84, 113, 121, 228, 271, 363, 396, 468, 526, 579, 643, 705, 798, 861, 886, 964, 1044, 1066, 1131, 1198, 1297, 1320, 1324, 1412, 1465, 1480, 1710, 1794, 2301, 3057, 3085, 3101, 3133, 3195
Zero-point energy: 252.4 kJ/mol
Entropy at 298.15 K (vibrations below 60 cm^-1 counted as 60): 421.2 J/(mol K)
Rotational constants (GHz): 2.074, 0.498, 0.445

14
N#CCCC(=O)/N=C\Br C5H5BrN2O
N 0.3865 2.7436 -2.7192
C 0.5645 2.1996 -1.7151
C 0.7594 1.4922 -0.4508
C -0.3011 0.4146 -0.2584
C -0.0997 -0.3068 1.0485
O 0.7483 -0.0363 1.8560
N -1.0721 -1.3021 1.2985
C -0.9008 -2.5024 0.9992
Br 0.6511 -3.2138 0.1420
H 0.7233 2.2088 0.3674
H 1.7538 1.0498 -0.4403
H -0.2683 -0.3205 -1.0650
H -1.3056 0.8390 -0.2655
H -1.6394 -3.2656 1.2027